# Conformers, calculated (isolated molecules, atoms numbered as in the SMILES, hydrogens last, ±0.4 kJ/mol)

## O=C(c1nc[nH]n1)[C@H]1CNCC[C@@H]1CCCc1ncn[nH]1

conformer: shape, ΔE (kJ/mol)
1: O1-C2-C3-N4 -4°; O1-C2-C8-C9 -9°; C12-C13-C14-C15 66°; C13-C14-C15-C16 138°; C14-C15-C16-C17 -75°; C2 on C8 axial; C14 on C13 axial; hydrogen bond N6-H···N20 2.16 Å; hydrogen bond N21-H···N7 1.95 Å, 0.0
2: O1-C2-C3-N4 -179°; O1-C2-C8-C9 -4°; C12-C13-C14-C15 65°; C13-C14-C15-C16 155°; C14-C15-C16-C17 -76°; hydrogen bond N21-H···N4 1.99 Å, 9.7
3: O1-C2-C3-N4 12°; O1-C2-C8-C9 -87°; C12-C13-C14-C15 -49°; C13-C14-C15-C16 -69°; C14-C15-C16-C17 99°; C2 on C8 equatorial; C14 on C13 equatorial; hydrogen bond N21-H···N7 2.09 Å, 9.7
4: O1-C2-C3-N4 6°; O1-C2-C8-C9 -47°; C12-C13-C14-C15 -52°; C13-C14-C15-C16 180°; C14-C15-C16-C17 76°; hydrogen bond N6-H···N20 2.19 Å; hydrogen bond N21-H···N7 1.90 Å, 10.3
5: O1-C2-C3-N4 -177°; O1-C2-C8-C9 -88°; C12-C13-C14-C15 -177°; C13-C14-C15-C16 -68°; C14-C15-C16-C17 166°; hydrogen bond N21-H···O1 2.25 Å, 11.5

## O=C(c1ncc2cc([N+](=O)[O-])c(Cl)cc2c1F)[C@H]1CCSC1

1: O1-C2-C3-N4 149°; C7-C8-N9-O10 132°; O1-C2-C18-C19 8°, 0.0
2: O1-C2-C3-N4 166°; C7-C8-N9-O10 131°; O1-C2-C18-C19 -8°, 2.1
3: O1-C2-C3-N4 -166°; C7-C8-N9-O10 -46°; O1-C2-C18-C19 -24°, 2.7
4: O1-C2-C3-N4 -177°; C7-C8-N9-O10 -47°; O1-C2-C18-C19 -102°, 2.8
5: O1-C2-C3-N4 -153°; C7-C8-N9-O10 -132°; O1-C2-C18-C19 -113°, 4.1

## O=C(c1ncc[nH]1)c1cccc2cc([N+](=O)[O-])ncc12

1: O1-C2-C3-N4 -175°; O1-C2-C8-C9 -144°; C13-C14-N15-O16 1°, 0.0
2: O1-C2-C3-N4 172°; O1-C2-C8-C9 -49°; C13-C14-N15-O16 178°, 6.0
3: O1-C2-C3-N4 12°; O1-C2-C8-C9 -130°; C13-C14-N15-O16 2°, 30.8

## O=C(c1nccc2nccc(Sc3ccccc3)c12)C1CCCC1

1: O1-C2-C3-N4 -116°; C10-C11-S12-C13 53°; C11-S12-C13-C14 -124°; O1-C2-C20-C21 -134°, 0.0
2: O1-C2-C3-N4 115°; C10-C11-S12-C13 -53°; C11-S12-C13-C14 -62°; O1-C2-C20-C21 25°, 1.1
3: O1-C2-C3-N4 -103°; C10-C11-S12-C13 58°; C11-S12-C13-C14 -126°; O1-C2-C20-C21 82°, 2.6
4: O1-C2-C3-N4 106°; C10-C11-S12-C13 -55°; C11-S12-C13-C14 -62°; O1-C2-C20-C21 -85°, 3.1
5: O1-C2-C3-N4 91°; C10-C11-S12-C13 -17°; C11-S12-C13-C14 -78°; O1-C2-C20-C21 -87°, 4.8